Bond lengths and angles (calculated, isolated molecules, atoms numbered as in the SMILES, hydrogens last):

CC[P@@](C)c1ccc2c(n1)CN[C@@H](C(=O)OC)S2

bond: length (Å)
C1-C2: 1.525
C2-P3: 1.846
P3-C4: 1.836
P3-C5: 1.841
C5:C6: 1.393
C6:C7: 1.389
C7:C8: 1.389
C8:C9: 1.404
C9:N10: 1.331
C9-C11: 1.500
C11-N12: 1.461
N12-C13: 1.419
C13-C14: 1.511
C14=O15: 1.204
C14-O16: 1.333
O16-C17: 1.434
C13-S18: 1.891
N10:C5: 1.344
S18-C8: 1.753

angle: value (degrees)
C1-C2-P3: 112.2
C2-P3-C4: 99.6
C2-P3-C5: 98.1
C4-P3-C5: 99.2
P3-C5-C6: 119.4
P3-C5-N10: 118.7
C6-C5-N10: 121.8
C5-C6-C7: 119.6
C6-C7-C8: 118.5
C7-C8-C9: 118.5
C7-C8-S18: 120.5
C9-C8-S18: 120.9
C8-C9-N10: 122.8
C8-C9-C11: 118.7

N#CC=C=COc1ccccc1

bond: length (Å)
N1#C2: 1.158
C2-C3: 1.434
C3=C4: 1.313
C4=C5: 1.310
C5-O6: 1.362
O6-C7: 1.390
C7:C8: 1.385
C8:C9: 1.391
C9:C10: 1.390
C10:C11: 1.392
C11:C12: 1.389
C12:C7: 1.388

angle: value (degrees)
N1-C2-C3: 179.1
C2-C3-C4: 121.0
C3-C4-C5: 175.8
C4-C5-O6: 126.3
C5-O6-C7: 116.4
O6-C7-C8: 117.7
O6-C7-C12: 120.6
C8-C7-C12: 121.6
C7-C8-C9: 119.0
C8-C9-C10: 120.3
C9-C10-C11: 119.9
C10-C11-C12: 120.4
C11-C12-C7: 118.8

CC(=O)Nc1cc(N)cc(Br)c1

bond: length (Å)
C1-C2: 1.510
C2=O3: 1.215
C2-N4: 1.372
N4-C5: 1.404
C5:C6: 1.390
C6:C7: 1.398
C7-N8: 1.390
C7:C9: 1.396
C9:C10: 1.385
C10-Br11: 1.890
C10:C12: 1.383
C12:C5: 1.399

angle: value (degrees)
C1-C2-O3: 122.3
C1-C2-N4: 113.7
O3-C2-N4: 124.0
C2-N4-C5: 128.8
N4-C5-C6: 122.9
N4-C5-C12: 116.4
C6-C5-C12: 120.7
C5-C6-C7: 119.6
C6-C7-N8: 119.5
C6-C7-C9: 120.4
N8-C7-C9: 120.0
C7-C9-C10: 118.5
C9-C10-Br11: 118.8
C9-C10-C12: 122.5

CC[C@@H](N)N([C@@H]1C[C@H](F)CS1)[C@@H]1C[C@@H](O)O[C@]1(C)C(=O)S

bond: length (Å)
C1-C2: 1.522
C2-C3: 1.530
C3-N4: 1.474
C3-N5: 1.457
N5-C6: 1.442
C6-C7: 1.532
C7-C8: 1.511
C8-F9: 1.388
C8-C10: 1.517
C10-S11: 1.817
N5-C12: 1.453
C12-C13: 1.543
C13-C14: 1.525
C14-O15: 1.402
C14-O16: 1.420
O16-C17: 1.426
C17-C18: 1.524
C17-C19: 1.522
C19=O20: 1.200
C19-S21: 1.790
S11-C6: 1.852
C17-C12: 1.547

angle: value (degrees)
C1-C2-C3: 112.4
C2-C3-N4: 113.6
C2-C3-N5: 110.5
N4-C3-N5: 112.7
C3-N5-C6: 115.3
C3-N5-C12: 118.4
C6-N5-C12: 114.8
N5-C6-C7: 119.0
N5-C6-S11: 110.3
C7-C6-S11: 104.8
C6-C7-C8: 105.4
C7-C8-F9: 111.2
C7-C8-C10: 107.0
F9-C8-C10: 110.2

CC[C@@H](N)N([C@@H]1C[C@H](F)CS1)[C@H]1C[C@@H](O)O[C@@]1(C)C(=O)S

bond: length (Å)
C1-C2: 1.526
C2-C3: 1.541
C3-N4: 1.453
C3-N5: 1.460
N5-C6: 1.430
C6-C7: 1.526
C7-C8: 1.511
C8-F9: 1.389
C8-C10: 1.515
C10-S11: 1.812
N5-C12: 1.440
C12-C13: 1.530
C13-C14: 1.509
C14-O15: 1.390
C14-O16: 1.435
O16-C17: 1.421
C17-C18: 1.517
C17-C19: 1.531
C19=O20: 1.205
C19-S21: 1.782
S11-C6: 1.886
C17-C12: 1.560

angle: value (degrees)
C1-C2-C3: 117.5
C2-C3-N4: 110.3
C2-C3-N5: 117.3
N4-C3-N5: 107.1
C3-N5-C6: 116.7
C3-N5-C12: 118.1
C6-N5-C12: 117.2
N5-C6-C7: 114.4
N5-C6-S11: 115.0
C7-C6-S11: 104.6
C6-C7-C8: 107.8
C7-C8-F9: 110.7
C7-C8-C10: 106.6
F9-C8-C10: 110.2

CC[C@@H](N)N([C@H]1C[C@@H](F)CS1)[C@@H]1C[C@H](O)O[C@@]1(C)C(=O)S

bond: length (Å)
C1-C2: 1.520
C2-C3: 1.525
C3-N4: 1.464
C3-N5: 1.462
N5-C6: 1.424
C6-C7: 1.547
C7-C8: 1.514
C8-F9: 1.393
C8-C10: 1.514
C10-S11: 1.807
N5-C12: 1.454
C12-C13: 1.541
C13-C14: 1.537
C14-O15: 1.383
C14-O16: 1.445
O16-C17: 1.417
C17-C18: 1.516
C17-C19: 1.538
C19=O20: 1.203
C19-S21: 1.785
S11-C6: 1.892
C17-C12: 1.542

angle: value (degrees)
C1-C2-C3: 112.8
C2-C3-N4: 109.1
C2-C3-N5: 111.5
N4-C3-N5: 110.9
C3-N5-C6: 117.3
C3-N5-C12: 115.3
C6-N5-C12: 117.2
N5-C6-C7: 114.9
N5-C6-S11: 115.2
C7-C6-S11: 105.1
C6-C7-C8: 111.9
C7-C8-F9: 109.7
C7-C8-C10: 108.1
F9-C8-C10: 108.8